## Proton affinities of CC(=O)OCSCC(C)(C)C (computed, gas phase, 298.15 K, from a machine-learned potential, ±0.5 kcal/mol)

ion formed,atom,proton affinity (kcal/mol)
CC(=[OH+])OCSCC(C)(C)C,O,203.4
CC(=O)OC[SH+]CC(C)(C)C,S,203.1
CC(=O)[OH+]CSCC(C)(C)C,O,184.1